Calculated proton affinities (isolated molecules, 298.15 K, ±2 kJ/mol):

CSC(Cc1ccc(Cl)cc1)C(=O)O:

ion formed                    atom  proton affinity (kJ/mol)
C[SH+]C(Cc1ccc(Cl)cc1)C(=O)O  S     841.4
CSC(Cc1ccc(Cl)cc1)C(O)=[OH+]  O     835.8

CCc1cnc(N)nc1:

ion formed          atom  proton affinity (kJ/mol)
CCc1cnc(N)[nH+]c1   N     932.9
CCc1cnc([NH3+])nc1  N     869.1

CCc1cnc(NC(C)=O)nc1:

ion formed               atom  proton affinity (kJ/mol)
CCc1cnc(NC(C)=O)[nH+]c1  N     963.4
CCc1cnc(NC(C)=[OH+])nc1  O     944.0

c1ncc2conc2n1:

ion formed         atom  proton affinity (kJ/mol)
c1ncc2conc2[nH+]1  N     872.7
c1nc2nocc2c[nH+]1  N     872.3
c1ncc2co[nH+]c2n1  N     846.0

CS(=O)(=O)c1cccc(S(=O)(=O)NCC=O)c1:

ion formed                              atom  proton affinity (kJ/mol)
CS(=O)(=[OH+])c1cccc(S(=O)(=O)NCC=O)c1  O     845.9
CS(=O)(=O)c1cccc(S(=O)(=[OH+])NCC=O)c1  O     826.1

CS(=O)(=O)COC(=O)NCC(F)(F)F:

ion formed                       atom  proton affinity (kJ/mol)
CS(=O)(=O)COC(=[OH+])NCC(F)(F)F  O     844.6
CS(=O)(=[OH+])COC(=O)NCC(F)(F)F  O     835.5